Hydrolysis of the C(=O)-N bond with O by substituent, calculated (isolated molecules, 298.15 K, ±0.03 eV)

substituent,molecule,product,reaction enthalpy (eV)
trifluoromethyl,C=CCOC(=O)NCC(F)(F)F,C=CCOC(=O)O + NCC(F)(F)F,0.266
methoxy,C=CCOC(=O)NCOC,C=CCOC(=O)O + COCN,0.322
amino,C=CCOC(=O)NCN,C=CCOC(=O)O + NCN,0.389
cyclopropyl,C=CCOC(=O)NCC1CC1,C=CCOC(=O)O + NCC1CC1,0.390
phenyl,C=CCOC(=O)NCc1ccccc1,C=CCOC(=O)O + NCc1ccccc1,0.400